Computed reaction thermochemistry (gas phase, 298.15 K, machine-learned potential, ±0.6 kcal/mol):

reaction                           type                            reaction enthalpy (kcal/mol)
COC(=O)NCSC + O ⇌ CO + CSCNC(=O)O  hydrolysis of the C(=O)-O bond  4.3